# Computed conformers (isolated molecules, atoms numbered as in the SMILES, hydrogens last, machine-learned potential, ±0.1 kcal/mol)

## S[C@@H]1C[C@@H]1S

| conformer | shape | relative energy (kcal/mol) |
| --- | --- | --- |
| 1 | H6-S1-C2-C3 146°; C3-C4-S5-H11 -51° | 0.00 |
| 2 | H6-S1-C2-C3 146°; C3-C4-S5-H11 -146° | 0.05 |
| 3 | H6-S1-C2-C3 46°; C3-C4-S5-H11 63° | 1.03 |
| 4 | H6-S1-C2-C3 -75°; C3-C4-S5-H11 75° | 1.26 |

## S[C@@H]1C[C@H]1S

| conformer | shape | relative energy (kcal/mol) |
| --- | --- | --- |
| 1 | H6-S1-C2-C3 147°; C3-C4-S5-H11 147° | 0.00 |
| 2 | H6-S1-C2-C3 146°; C3-C4-S5-H11 -72° | 0.35 |
| 3 | H6-S1-C2-C3 -72°; C3-C4-S5-H11 -72° | 0.71 |
| 4 | H6-S1-C2-C3 146°; C3-C4-S5-H11 24° | 2.16 |
| 5 | H6-S1-C2-C3 19°; C3-C4-S5-H11 -71° | 2.55 |

## S[C@@H]1C[C@@H]1c1ccccc1

| conformer | shape | relative energy (kcal/mol) |
| --- | --- | --- |
| 1 | H11-S1-C2-C3 131°; C3-C4-C5-C6 27° | 0.00 |
| 2 | H11-S1-C2-C3 -82°; C3-C4-C5-C6 35° | 0.46 |